# Hydrogenation of the C#C bond to C=C with [H][H] by substituent (computed, gas phase, 298.15 K, from a machine-learned potential, ±0.7 kcal/mol)

substituent: molecule; product; reaction enthalpy (kcal/mol)
phenyl: CCCC#CCc1ccccc1; CCCC=CCc1ccccc1; -39.7
H: CC#CCCC; CC=CCCC; -38.1
hydroxy: CCCC#CCO; CCCC=CCO; -40.5
chloro: CCCC#CCCl; CCCC=CCCl; -41.4
acetamido: CCCC#CCNC(C)=O; CCCC=CCNC(C)=O; -40.1
acetyl: CCCC#CCC(C)=O; CCCC=CCC(C)=O; -38.8
vinyl: C=CCC#CCCC; C=CCC=CCCC; -38.4
methylsulfonyl: CCCC#CCS(C)(=O)=O; CCCC=CCS(C)(=O)=O; -40.6
formyl: CCCC#CCC=O; CCCC=CCC=O; -39.2
carbamoyl: CCCC#CCC(N)=O; CCCC=CCC(N)=O; -38.1
aminomethyl: CCCC#CCCN; CCCC=CCCN; -38.1
carboxy: CCCC#CCC(=O)O; CCCC=CCC(=O)O; -40.0